## Calculated electron affinities of radicals (gas phase, 298.15 K, machine-learned potential, ±2 kJ/mol)

| radical | anion | electron affinity (kJ/mol) |
| --- | --- | --- |
| [CH2]C(=O)c1ccnc(C(C)(C)C)n1 | [CH2-]C(=O)c1ccnc(C(C)(C)C)n1 | 224 |
| [CH2]C(=O)c1ccnc(C2CC2)n1 | [CH2-]C(=O)c1ccnc(C2CC2)n1 | 224 |
| [CH2]C(=O)c1ccnc(C=O)n1 | [CH2-]C(=O)c1ccnc(C=O)n1 | 251 |
| [CH2]C(=O)c1ccnc(CN)n1 | [CH2-]C(=O)c1ccnc(CN)n1 | 233 |
| CC(=O)c1ccnc(C[NH])n1 | CC(=O)c1ccnc(C[NH-])n1 | 128 |
| [CH2]C(=O)c1ccnc(N)n1 | [CH2-]C(=O)c1ccnc(N)n1 | 214 |
| CC(=O)c1ccnc([NH])n1 | CC(=O)c1ccnc([NH-])n1 | 264 |
| [CH2]C(=O)c1nccc(Br)n1 | [CH2-]C(=O)c1nccc(Br)n1 | 217 |